## Computed conformers of C=C[C@H](C=O)S/C=C/[C@@H]1CO1 (gas phase, atoms numbered as in the SMILES, hydrogens last, ±0.004 eV)

conformer,shape,relative energy (eV)
1,C1-C2-C3-C4 -128°; C2-C3-C4-O5 -18°; C2-C3-S6-C7 58°; C3-S6-C7-C8 -148°; C7-C8-C9-C10 65°,0.000
2,C1-C2-C3-C4 10°; C2-C3-C4-O5 -22°; C2-C3-S6-C7 65°; C3-S6-C7-C8 150°; C7-C8-C9-C10 -150°,0.018
3,C1-C2-C3-C4 10°; C2-C3-C4-O5 -27°; C2-C3-S6-C7 64°; C3-S6-C7-C8 135°; C7-C8-C9-C10 67°,0.018
4,C1-C2-C3-C4 -16°; C2-C3-C4-O5 125°; C2-C3-S6-C7 -169°; C3-S6-C7-C8 -144°; C7-C8-C9-C10 70°,0.031
5,C1-C2-C3-C4 -127°; C2-C3-C4-O5 -21°; C2-C3-S6-C7 60°; C3-S6-C7-C8 -141°; C7-C8-C9-C10 -39°,0.052